Conformers of CC#C/C=C\C(=O)Cc1ccccc1 (calculated, gas phase, atoms numbered as in the SMILES, hydrogens last, machine-learned potential, ±0.004 eV):

| conformer | shape | energy above the lowest (eV) |
| --- | --- | --- |
| 1 | C4-C5-C6-O7 -178°; C5-C6-C8-C9 -79°; C6-C8-C9-C10 -20° | 0.000 |
| 2 | C4-C5-C6-O7 167°; C5-C6-C8-C9 -79°; C6-C8-C9-C10 -52° | 0.007 |
| 3 | C4-C5-C6-O7 162°; C5-C6-C8-C9 -82°; C6-C8-C9-C10 -68° | 0.008 |
| 4 | C4-C5-C6-O7 -163°; C5-C6-C8-C9 80°; C6-C8-C9-C10 -118° | 0.008 |
| 5 | C4-C5-C6-O7 180°; C5-C6-C8-C9 180°; C6-C8-C9-C10 -90° | 0.027 |